# Vibrations (calculated, gas phase, harmonic)

## O=C(CB(O)O)[C@H](O)[C@@H]1CO1, C5H9BO5

Vibrational wavenumbers, cm⁻¹: 6, 39, 56, 80, 148, 179, 250, 278, 296, 350, 384, 387, 455, 472, 548, 578, 606, 669, 786, 808, 830, 852, 882, 897, 951, 1034, 1092, 1099, 1112, 1125, 1133, 1162, 1166, 1196, 1241, 1288, 1298, 1326, 1398, 1405, 1429, 1453, 1458, 1536, 1744, 3029, 3040, 3070, 3126, 3139, 3224, 3692, 3819, 3852
Zero-point energy: 4.183 eV
Entropy at 298.15 K (vibrations below 60 cm^-1 counted as 60): 448.7 J/(mol K)
Rotational constants (GHz): 2.523, 0.524, 0.462

## O=C(CB(O)O)[C@H](O)Cl, C3H6BClO4

Vibrational wavenumbers, cm⁻¹: 25, 58, 94, 176, 198, 296, 316, 350, 414, 443, 499, 516, 576, 606, 693, 702, 755, 803, 879, 915, 1034, 1087, 1097, 1128, 1158, 1249, 1286, 1338, 1366, 1450, 1466, 1475, 1747, 3038, 3135, 3139, 3690, 3773, 3852
Zero-point energy: 2.903 eV
Entropy at 298.15 K (vibrations below 60 cm^-1 counted as 60): 408.2 J/(mol K)
Rotational constants (GHz): 2.175, 0.867, 0.717

## O=C(CB(O)O)[C@H](O)S, C3H7BO4S

Vibrational wavenumbers, cm⁻¹: 25, 50, 86, 162, 175, 196, 291, 308, 347, 406, 431, 444, 502, 559, 609, 687, 730, 763, 792, 825, 888, 977, 1034, 1080, 1101, 1112, 1149, 1233, 1274, 1322, 1373, 1439, 1452, 1469, 1739, 2714, 3027, 3102, 3131, 3726, 3751, 3850
Zero-point energy: 3.120 eV
Entropy at 298.15 K (vibrations below 60 cm^-1 counted as 60): 421.9 J/(mol K)
Rotational constants (GHz): 2.232, 0.815, 0.684

## O=C(CBr)[C@H](O)Br, C3H4Br2O2

Vibrational wavenumbers, cm⁻¹: 31, 86, 134, 151, 286, 291, 408, 508, 543, 591, 668, 754, 852, 920, 1090, 1119, 1208, 1230, 1258, 1344, 1469, 1473, 1772, 3121, 3166, 3204, 3688
Zero-point energy: 1.944 eV
Entropy at 298.15 K (vibrations below 60 cm^-1 counted as 60): 391.5 J/(mol K)
Rotational constants (GHz): 2.061, 0.513, 0.468

## O=C(CBr)[C@H](O)c1ccc(Cl)cc1, C9H8BrClO2

Vibrational wavenumbers, cm⁻¹: 22, 38, 59, 73, 131, 159, 174, 279, 301, 340, 353, 415, 422, 450, 479, 514, 556, 626, 640, 682, 726, 733, 829, 846, 853, 888, 921, 970, 988, 1035, 1091, 1119, 1120, 1150, 1194, 1211, 1221, 1236, 1277, 1310, 1324, 1368, 1426, 1439, 1464, 1529, 1624, 1645, 1762, 3031, 3111, 3177, 3194, 3200, 3214, 3216, 3710
Zero-point energy: 4.145 eV
Entropy at 298.15 K (vibrations below 60 cm^-1 counted as 60): 478.0 J/(mol K)
Rotational constants (GHz): 0.867, 0.253, 0.212

## O=C(CBr)[C@H](O)c1cccs1, C7H7BrO2S

Vibrational wavenumbers, cm⁻¹: 26, 37, 69, 98, 130, 166, 263, 332, 367, 426, 448, 486, 541, 600, 603, 654, 684, 717, 739, 780, 839, 873, 876, 913, 920, 1061, 1095, 1099, 1141, 1195, 1219, 1236, 1252, 1295, 1339, 1401, 1425, 1460, 1480, 1577, 1764, 3024, 3110, 3194, 3209, 3226, 3254, 3708
Zero-point energy: 3.493 eV
Entropy at 298.15 K (vibrations below 60 cm^-1 counted as 60): 446.5 J/(mol K)
Rotational constants (GHz): 1.101, 0.448, 0.359